Calculated electron affinities of radicals (gas phase, 298.15 K, from a machine-learned potential, ±2 kJ/mol)

radical: anion; electron affinity (kJ/mol)
- [S]CC=C=CC1CO1: [S-]CC=C=CC1CO1; 228
- [S]CC=C=Cc1ccncc1: [S-]CC=C=Cc1ccncc1; 247